## Heats of reaction (calculated, isolated molecules, 298.15 K, machine-learned potential, ±2 kJ/mol)

| reaction | type | reaction enthalpy (kJ/mol) | Gibbs energy of reaction (kJ/mol) |
| --- | --- | --- | --- |
| CC(N)O + CS (methanethiol) → NC(O)CS + C (methane) | reverse of the exchange of groups with methane | -21 | -11 |
| NC(O)(Cl)CS + Cl (hydrogen chloride) → NC(O)CS + ClCl (chlorine) | reverse of the chlorination of a saturated carbon | 143 | 140 |
| NCC(N)=CF + O (water) → NCC(N)(O)CF | reverse of the loss of water | -59 | -9 |
| NC=C(N)CF + O (water) → NCC(N)(O)CF | reverse of the loss of water | -45 | 6 |
| NC(Cl)C(N)(O)CO + Cl (hydrogen chloride) → NCC(N)(O)CO + ClCl (chlorine) | reverse of the chlorination of a saturated carbon | 140 | 139 |
| NCC(N)(O)C(O)Cl + Cl (hydrogen chloride) → NCC(N)(O)CO + ClCl (chlorine) | reverse of the chlorination of a saturated carbon | 139 | 136 |